# Calculated electron affinities of radicals (isolated molecules, 298.15 K, from a machine-learned potential, ±2 kJ/mol)

radical: anion | electron affinity (kJ/mol)
- COC(=O)[CH]P(C)c1nccs1: COC(=O)[CH-]P(C)c1nccs1 | 241.2